Calculated isomers (gas phase, 298.15 K)

C7H11NO2 (±0.009 eV):

| isomer | relative enthalpy (eV) |
| --- | --- |
| CC(=O)N/C=C\C1(O)CC1 | 0.000 |
| CC(=O)N/C=C/C1(O)CC1 | 0.096 |

C18H23N5O (±0.015 eV):

| isomer | relative enthalpy (eV) |
| --- | --- |
| c1cc2cnnc(OC[C@H]3CC[C@H]4C[C@H]5CCNC[C@@H]5[C@H]43)c2nn1 | 0.000 |
| c1cc2cnnc(OC[C@H]3CC[C@H]4C[C@@H]5CCNC[C@@H]5[C@H]43)c2nn1 | 0.089 |
| c1cc2cnnc(OC[C@H]3CC[C@H]4C[C@@H]5CCNC[C@@H]5[C@@H]43)c2nn1 | 0.455 |
| c1cc2cnnc(OC[C@H]3CC[C@H]4C[C@H]5CCNC[C@@H]5[C@@H]43)c2nn1 | 0.672 |

C9H12F2 (±0.02 eV):

| isomer | relative enthalpy (eV) |
| --- | --- |
| CC[C@@H]1C=C[C@H](C(F)F)C=C1 | 0.000 |
| C=C[C@H]1CCC=C[C@H]1C(F)F | 0.173 |
| C=CC[C@H]1CCC=C1C(F)F | 0.326 |
| FC(F)C1=CCC[C@H]1C1CC1 | 0.579 |
| FC(F)[C@H]1C=C(C2CCC2)C1 | 1.391 |
| FC(F)/C(=C/C1CC1)C1CC1 | 1.556 |